A distorted molecule, computed positions (Å) and forces (kcal/mol/Å, ±0.2). Atoms in the order of the SMILES, hydrogens last

C=C[C@@H](CC)S/C=C\CF

Energy above the relaxed shape: 58.4 kcal/mol

| atom | x (Å) | y (Å) | z (Å) | Fx (kcal/mol/Å) | Fy (kcal/mol/Å) | Fz (kcal/mol/Å) |
| --- | --- | --- | --- | --- | --- | --- |
| C1 | 0.652 | -1.873 | 1.596 | 108.4 | -173.3 | 89.7 |
| C2 | 0.285 | -0.709 | 1.579 | -15.2 | 183.3 | 30.7 |
| C3 | -0.606 | -0.193 | 0.604 | 27.6 | 147.4 | 14.7 |
| C4 | -1.694 | 0.677 | 1.180 | -27.7 | 6.2 | -17.5 |
| C5 | -2.555 | -0.164 | 2.021 | -103.8 | -69.6 | -29.0 |
| S6 | 0.277 | 1.186 | -0.499 | 7.1 | -46.5 | 10.0 |
| C7 | 1.483 | 0.100 | -1.250 | -49.8 | -72.9 | 186.0 |
| C8 | 2.048 | 0.304 | -2.329 | 105.9 | -4.3 | -196.2 |
| C9 | 1.716 | 1.419 | -3.282 | 20.5 | 22.3 | 12.9 |
| F10 | 1.703 | 1.039 | -4.625 | 4.6 | -1.5 | 17.5 |
| H11 | 0.310 | -2.566 | 0.932 | -17.9 | -44.8 | -39.8 |
| H12 | 1.341 | -2.258 | 2.452 | -27.4 | 13.4 | -41.0 |
| H13 | 0.696 | 0.012 | 2.307 | -10.2 | -6.6 | -8.3 |
| H14 | -0.933 | -0.841 | -0.061 | -38.7 | -71.6 | -67.4 |
| H15 | -1.374 | 1.501 | 1.797 | 19.8 | 6.9 | -0.1 |
| H16 | -2.306 | 1.153 | 0.356 | 14.8 | -14.9 | 17.9 |
| H17 | -2.218 | -0.668 | 2.887 | 30.2 | -3.6 | 19.6 |
| H18 | -3.497 | 0.290 | 2.357 | 8.1 | 11.9 | -2.8 |
| H19 | -3.042 | -1.092 | 1.403 | 30.7 | 44.9 | 22.9 |
| H20 | 1.847 | -0.852 | -0.579 | -25.5 | 58.3 | -33.5 |
| H21 | 2.881 | -0.403 | -2.780 | -40.2 | 30.7 | 28.4 |
| H22 | 2.454 | 2.246 | -3.127 | -7.7 | -15.4 | -12.7 |
| H23 | 0.762 | 1.854 | -3.034 | -13.5 | -0.6 | -1.8 |